**Acidities (computed, gas phase, 298.15 K, from a machine-learned potential, ±0.5 kcal/mol)**

OCCC1CCCO1:

ion formed: atom; deprotonation enthalpy (kcal/mol)
[O-]CCC1CCCO1: O; 375.5

CS(=O)(=O)C(O)(C#N)Cc1ccc(Cl)cc1:

CS(=O)(=O)C([O-])(C#N)Cc1ccc(Cl)cc1: O; 326.6
[CH2-]S(=O)(=O)C(O)(C#N)Cc1ccc(Cl)cc1: C; 345.0

C#CC(C=C)N=C=O:

[C-]#CC(C=C)N=C=O: C; 366.3

NC(=O)C1C=CNC=C1:

NC(=O)C1C=C[N-]C=C1: N; 353.2
[NH-]C(=O)C1C=CNC=C1: N; 360.9
NC(=O)[C-]1C=CNC=C1: C; 362.8